Reaction energies, computed (isolated molecules, 298.15 K, ±0.6 kcal/mol):

reaction: type | reaction enthalpy (kcal/mol)
Nc1cnc(Br)cn1 + Cl ⇌ Nc1cnc(Cl)cn1 + Br: exchange of bromine for chlorine | 0.8
FCCC1CCC1 + [H][H] ⇌ CCCCCCF: opening of the four-membered ring with hydrogen | -33.8
O=[N+]([O-])c1ccc(O)s1 + ClCl ⇌ O=[N+]([O-])c1cc(Cl)c(O)s1 + Cl: chlorination of the aromatic ring | -27.7
CBCl + ClCl ⇌ ClBCCl + Cl: chlorination of a saturated carbon | -23.8
Fc1ncnn1C(F)F + ClCl ⇌ Fc1ncnn1C(F)(F)Cl + Cl: chlorination of a saturated carbon | -22.8
NCNC(=O)OCCO + ClCl ⇌ NC(Cl)NC(=O)OCCO + Cl: chlorination of a saturated carbon | -31.6
C=C(C)N1CC1 + C ⇌ C=CN1CC1 + CC: exchange of groups with methane | 9.2
CC#CCSCCCl + O ⇌ CC#CCSCCO + Cl: exchange of chlorine for hydroxyl | 4.7